Calculated effects of one substituent (gas phase, 298.15 K, ±0.5 kcal/mol)

Bond dissociation enthalpy

| substituent | molecule | product | bond dissociation enthalpy (kcal/mol) |
| --- | --- | --- | --- |
| hydroxymethyl | O=C(NCc1ccccc1)c1cccc(CO)c1 | O=C(N[CH]c1ccccc1)c1cccc(CO)c1 + [H] | 81.8 |
| amino | Nc1cccc(C(=O)NCc2ccccc2)c1 | Nc1cccc(C(=O)N[CH]c2ccccc2)c1 + [H] | 81.8 |
| ethyl | CCc1cccc(C(=O)NCc2ccccc2)c1 | CCc1cccc(C(=O)N[CH]c2ccccc2)c1 + [H] | 82.1 |
| chloro | O=C(NCc1ccccc1)c1cccc(Cl)c1 | O=C(N[CH]c1ccccc1)c1cccc(Cl)c1 + [H] | 82.2 |
| cyano | N#Cc1cccc(C(=O)NCc2ccccc2)c1 | N#Cc1cccc(C(=O)N[CH]c2ccccc2)c1 + [H] | 82.4 |

| substituent | molecule | product | bond dissociation enthalpy (kcal/mol) |
| --- | --- | --- | --- |
| methoxycarbonyl | COC(=O)CC(O)C(N)=O | COC(=O)[CH]C(O)C(N)=O + [H] | 94.4 |
| nitro | NC(=O)C(O)C[N+](=O)[O-] | NC(=O)C(O)[CH][N+](=O)[O-] + [H] | 96.9 |
| methyl | CCC(O)C(N)=O | C[CH]C(O)C(N)=O + [H] | 99.3 |
| ethyl | CCCC(O)C(N)=O | CC[CH]C(O)C(N)=O + [H] | 99.6 |
| H | CC(O)C(N)=O | [CH2]C(O)C(N)=O + [H] | 102.3 |

Deprotonation enthalpy

| substituent | molecule | product | deprotonation enthalpy (kcal/mol) |
| --- | --- | --- | --- |
| methylsulfinyl | CS(=O)CCCC#N | CS(=O)CC[CH-]C#N | 366.7 |
| mercapto | N#CCCCS | N#C[CH-]CCS | 368.3 |
| 2-oxopropyl | CC(=O)CCCCC#N | CC(=O)CCC[CH-]C#N | 368.5 |
| acetyl | CC(=O)CCCC#N | CC(=O)CC[CH-]C#N | 370.3 |
| hydroxymethyl | N#CCCCCO | N#C[CH-]CCCO | 372.3 |